Table of single atoms of Cl, Na and O, Na7Cl7O7, computed:

Start (Å):
Na (-2.35, -3.05, 0.04); O (-0.25, -3.05, 0.12); Cl (2.03, -2.92, -0.02); Na (4.11, -3.09, 0.04); Cl (4.61, -1.29, -0.01); O (4.63, 0.92, 0.07); O (4.72, 2.93, -0.06); Cl (2.44, 3.14, 0.01); Cl (0.22, 3.08, 0.01); O (-1.93, 3.01, -0.00); O (-4.22, 3.06, -0.00); O (-4.56, 1.33, 0.02); Cl (-4.58, -0.88, 0.07); Na (-4.54, -3.09, -2.26); O (-4.58, -3.10, -4.58); Na (-4.50, 3.16, -2.31); Cl (-4.55, 3.01, -4.68); Na (4.70, -3.09, -2.23); Cl (4.64, -3.04, -4.54); Na (4.59, 3.05, -2.23); Na (4.66, 2.99, -4.73)

Relaxed: Na7Cl7O7
Energy released: 2756 kJ/mol, ±2%

Heated to 2200 K, 1.5 ps at each temperature: Na6Cl6O2, 2 O2 (oxygen), NaCl and O